## Bonds broken and formed, computed (isolated molecules, 298.15 K, bond dissociation enthalpies in kJ/mol, ±2 kJ/mol)

CN(C)CC=CCN(C)C + C (methane) → CCC=CCN(C)C + CNC (dimethylamine); broken C-N in CN(C)CC=CCN(C)C 273.7, C-H in C (methane) 438.0; formed C-C in CCC=CCN(C)C 314.0, N-H in CNC (dimethylamine) 392.6; ΔH 711.7 - 706.6 = 5.1 kJ/mol

CN(C)CC=CCS + O (water) → OCS + C=CCN(C)C; broken C-C in CN(C)CC=CCS 400.0, O-H in O (water) 496.4; formed C-O in OCS 372.7, C-H in C=CCN(C)C 465.3; ΔH 896.4 - 838.0 = 58.4 kJ/mol